Bond strengths, calculated (gas phase, 298.15 K, some bonds left out, machine-learned potential, ±0.02 eV)

CC(C)(C)C(N)C(=O)OCO

bond: radicals formed | bond dissociation enthalpy (eV)
- O-H: CC(C)(C)C(N)C(=O)OC[O] + hydrogen atom ([H]) | 4.664
- C-H: [CH2]C(C)(C)C(N)C(=O)OCO + hydrogen atom ([H]) | 4.429
- N-H: CC(C)(C)C([NH])C(=O)OCO + hydrogen atom ([H]) | 4.379
- C-O: [CH2]OC(=O)C(N)C(C)(C)C + hydroxyl radical ([OH]) | 4.360
- C-O: CC(C)(C)C(N)[C]=O + [O]CO | 4.255
- C-H: CC(C)(C)C(N)C(=O)O[CH]O + hydrogen atom ([H]) | 4.249
- C-C: CC(C)(C)[CH]N + O=[C]OCO | 3.784
- C-C: methyl radical ([CH3]) + C[C](C)C(N)C(=O)OCO | 3.750
- C-N: CC(C)(C)[CH]C(=O)OCO + amino radical ([NH2]) | 3.487
- C-H: CC(C)(C)[C](N)C(=O)OCO + hydrogen atom ([H]) | 3.472
- C-C: tert-butyl radical (C[C](C)C) + N[CH]C(=O)OCO | 2.880

NC(C[N+](=O)[O-])C[N+](=O)[O-]

- N-H: [NH]C(C[N+](=O)[O-])C[N+](=O)[O-] + hydrogen atom ([H]) | 4.463
- C-H: NC([CH][N+](=O)[O-])C[N+](=O)[O-] + hydrogen atom ([H]) | 4.277
- C-H: N[C](C[N+](=O)[O-])C[N+](=O)[O-] + hydrogen atom ([H]) | 3.768
- C-N: amino radical ([NH2]) + O=[N+]([O-])C[CH]C[N+](=O)[O-] | 3.749
- C-C: N[CH]C[N+](=O)[O-] + [CH2][N+](=O)[O-] | 3.418
- C-N: [CH2]C(N)C[N+](=O)[O-] + O=[N+][O-] | 2.638